Bonds broken and formed (calculated, gas phase, 298.15 K, bond dissociation enthalpies in kJ/mol, ±1.9 kJ/mol)

C=C(C)S + hydrogen fluoride (F) -> C=C(C)F + hydrogen sulfide (S): ΔH 20.9 kJ/mol
  broken: C-S in C=C(C)S 353.2, F-H in hydrogen fluoride (F) 570.3
  formed: C-F in C=C(C)F 522.1, S-H in hydrogen sulfide (S) 380.5

C=CCCC(O)Br + hydrogen fluoride (F) -> OC(Br)CF + propene (C=CC): ΔH 57.9 kJ/mol
  broken: C-C in C=CCCC(O)Br 309.2, F-H in hydrogen fluoride (F) 570.3
  formed: C-F in OC(Br)CF 456.0, C-H in propene (C=CC) 365.6

CSCOC(=O)CF + hydrogen sulfide (S) -> methanethiol (CS) + O=C(CF)OCS: ΔH 10.7 kJ/mol
  broken: C-S in CSCOC(=O)CF 309.4, S-H in hydrogen sulfide (S) 380.5
  formed: C-S in methanethiol (CS) 311.1, S-H in O=C(CF)OCS 368.1

CSc1cccnc1O + water (O) -> Oc1cccnc1O + methanethiol (CS): ΔH 25.8 kJ/mol
  broken: C-S in CSc1cccnc1O 365.1, O-H in water (O) 496.4
  formed: C-O in Oc1cccnc1O 475.4, S-H in methanethiol (CS) 360.3

Oc1cocc1Br + hydrogen chloride (Cl) -> Oc1coc(Cl)c1Br + hydrogen ([H][H]): ΔH 75.3 kJ/mol
  broken: C-H in Oc1cocc1Br 506.3, Cl-H in hydrogen chloride (Cl) 431.1
  formed: C-Cl in Oc1coc(Cl)c1Br 426.7, H-H in hydrogen ([H][H]) 435.4